**Geometry, computed (gas phase, Å, at the energy minimum)**

26
C7H16N2O
H -2.2819 -1.2577 2.5455
C 1.1017 1.3628 -1.7939
O 1.1042 1.1735 -3.1463
C 1.1654 1.9801 0.9471
C 0.4339 0.0188 -3.5991
H -0.4238 0.5481 2.2575
C -2.1576 -1.4334 1.4653
H 0.9097 -0.8873 -3.2164
H 1.6028 2.2828 -1.5399
H -2.3608 -2.4845 1.2687
C 0.5896 0.5216 -0.8840
H 0.0937 -0.3938 -1.1658
H -0.0186 -2.9751 1.4422
H -2.8934 -0.8336 0.9319
H -1.4288 0.8605 0.8222
H -0.6131 0.0276 -3.2866
N -0.8244 -1.1052 0.9992
H 1.1717 2.0090 2.0345
C -0.5562 0.3027 1.1913
N 0.6623 0.6990 0.5093
H 1.1608 -1.6603 1.3050
H 0.4930 0.0331 -4.6822
H 2.1874 2.1117 0.5952
C 0.1711 -1.9269 1.6658
H 0.5633 2.8210 0.5744
H 0.1480 -1.7945 2.7590
SMILES: CO/C=C/N(C)CN(C)C

26
C7H16N2O
H -1.9963 0.4165 0.1369
H -0.3899 -3.7924 2.8457
C -1.5532 -1.2130 1.2980
H -0.8158 2.0873 -0.5112
N 0.9372 1.2398 -1.3558
H -2.5565 -1.5956 1.1555
H 0.7330 2.5194 0.2395
H 0.8276 -0.0910 -2.9534
C 1.2800 2.3696 -2.1981
C 0.1683 1.6972 -0.2062
H 0.9524 -0.3378 2.3102
C -1.2145 -0.0513 0.7193
H -0.7370 0.6280 -2.5178
H 1.8918 2.0299 -3.0319
H -0.7511 -3.7225 1.1043
N -0.0479 0.6909 0.7961
H 1.8520 3.0986 -1.6258
H -2.0590 -3.5336 2.2947
H -0.0088 -0.6216 -1.4898
H 0.3905 2.8732 -2.6096
C -1.0070 -3.3208 2.0872
C 1.1607 0.1014 1.3411
H 1.5792 -0.6690 0.6878
O -0.7521 -1.9322 2.1501
C 0.2134 0.2385 -2.1171
H 1.9029 0.8903 1.4502
SMILES: CO/C=C\N(C)CN(C)C

29
C10H16FNO
C 1.0517 0.1123 1.1235
C 0.1026 -0.5964 2.0802
C 1.2817 1.3361 -1.0828
C -1.1916 0.0372 -1.9451
H 1.8309 -0.5852 0.7964
H -1.3334 -2.2136 2.0587
N -1.8115 0.4696 -2.8212
C -0.6325 -1.7278 1.3776
H 2.6327 2.9934 -1.2787
H 0.7323 1.6332 -1.9806
C -2.1162 -2.3547 -0.5477
O 1.0672 3.5324 -0.0255
H 0.2838 -1.2110 -1.1876
H 0.5405 3.8481 -0.7626
H 0.0819 -2.4903 1.0577
H 1.5511 0.9316 1.6399
C 0.3271 0.6558 -0.1042
C -0.4389 -0.4860 -0.7998
H -2.7836 -2.8723 0.1410
H 0.6542 -0.9823 2.9379
H -0.4086 1.3938 0.2299
H 2.0442 0.6196 -1.4056
H -2.1619 -0.5141 0.4799
H 2.6053 2.2974 0.3337
C -1.3942 -1.2254 0.1552
C 1.9796 2.5614 -0.5163
H -0.6223 0.1254 2.4670
F -1.1912 -3.2862 -1.0109
H -2.6810 -2.0016 -1.4097
SMILES: N#C[C@H]1[C@H](CCO)CCC[C@@H]1CF

29
C10H16FNO
C -0.8679 -0.4435 2.7690
H -1.0261 0.0193 -2.5911
C 2.6757 1.0046 -0.9872
H -0.6110 -1.4173 -1.6718
F 0.0930 0.3177 3.4253
C 0.3471 -0.0848 0.5838
H -1.2592 1.0726 1.3415
N 1.2341 -2.5556 0.6187
C 1.5014 0.3248 -1.6577
H 3.0359 2.7854 -0.2725
H 1.7648 -0.7217 -1.8329
C -2.0871 -0.7667 0.6113
H 1.0753 0.5384 1.1035
O 2.2889 2.3377 -0.6716
C 0.1974 0.4024 -0.8685
H 3.5342 1.0002 -1.6628
H -3.0308 -0.6563 1.1488
C 0.8548 -1.4624 0.6125
C -2.2365 -0.2851 -0.8278
H -2.5848 0.7516 -0.8245
C -0.9119 -0.3690 -1.5775
H -0.0937 1.4531 -0.7949
H -2.9968 -0.8741 -1.3414
H 2.9648 0.4652 -0.0803
H -1.8105 -0.3132 3.2998
H -0.5577 -1.4875 2.8300
H -1.8368 -1.8320 0.6178
H 1.3361 0.7848 -2.6338
C -0.9928 0.0115 1.3342
SMILES: N#C[C@H]1[C@@H](CCO)CCC[C@H]1CF

49
C16H28N2O2S
H -2.4660 0.3197 -0.5520
H 4.2892 1.0282 -1.2173
H 0.4903 3.5567 -1.7673
C 1.1272 -0.3883 0.8301
N 2.1590 -0.1238 -0.1621
C -2.6777 -1.6443 0.7889
H 0.3932 4.1639 0.5086
C -1.8609 -0.4466 -1.0508
N -0.0939 -3.4132 1.1416
H 3.4123 1.9270 0.9296
C 4.0410 1.0509 0.9866
H -2.5199 -2.1039 -2.3300
H -1.2071 3.5885 0.0957
C -2.9207 -1.2881 -1.7360
H -4.5576 -1.2614 -0.2760
H -1.9188 1.2554 1.0200
H -1.6050 2.0759 -1.6068
H -0.4813 2.8321 2.3093
O 0.6609 -2.5336 -1.0750
H 1.3460 2.2662 -0.9325
C 0.3628 2.7188 -1.0790
C -0.8918 1.0054 1.2971
H -2.6317 -2.5414 1.4032
C -0.5087 0.2769 -1.1975
H 5.5544 0.0623 -0.3193
H 0.9484 2.0958 1.6371
H -3.9074 -2.8701 -0.5682
H -0.3965 1.6684 -2.7994
H 0.9096 -3.5163 1.1976
O -1.5144 -3.6976 -0.8504
C -1.3495 -1.2467 0.1332
C -0.3014 -0.0469 0.3463
H 1.1672 -1.4153 1.2008
C -0.1705 3.2668 0.2423
H -3.0137 -0.8255 1.4242
S -0.5365 -2.7911 -0.3291
H 1.3665 0.2299 1.6942
C -3.6410 -1.8245 -0.4484
C -0.5806 1.7053 -1.7237
H 2.0708 -0.8053 -0.9060
C -0.1010 2.3105 1.4277
H -3.5979 -0.7003 -2.3528
C 4.5714 0.5069 -0.3157
H -0.5668 -4.2950 1.2860
C 3.4738 -0.2097 0.4043
H 4.6669 0.9783 1.8626
H 0.2127 -0.3029 -1.7651
H 3.7447 -1.1363 0.9079
H -0.9497 0.5386 2.2855
SMILES: NS(=O)(=O)[C@]12CCC[C@@H]1[C@H]1CCCCC[C@]12CNC1CC1

49
C16H28N2O2S
H -3.2404 4.4389 -0.2883
H -2.0451 3.9103 -1.5665
H 1.5236 -0.5325 -1.9442
H -2.3526 -2.1332 -1.1354
H -0.1529 -0.7349 -3.6421
H -1.4551 -0.4055 -2.5313
H 2.7958 0.5717 3.5638
H 0.2657 1.4644 2.2431
O 3.2422 -1.0374 -0.5105
C -0.6109 -2.3792 -2.3473
H -0.4268 -3.6673 0.5486
H 2.7765 1.2457 -1.6809
C -0.7710 -2.6753 0.2481
C 1.3054 0.1537 0.8879
C -3.4635 2.3220 -0.9528
H -0.3287 2.2611 0.0986
N -1.1174 1.7756 -0.3139
H 1.4881 -1.9204 3.5646
C -0.4695 -0.8730 -2.6061
H -1.3395 0.2605 1.1604
C 0.5377 -0.1194 -1.7322
H 0.3783 -2.8414 -2.2861
H 2.8433 -1.5499 2.4895
H -1.8224 -3.7840 -1.2676
C -1.4606 -2.7642 -1.1292
S 2.9965 0.1443 0.2601
C 0.8877 -1.1241 1.6064
H 1.1337 0.3514 4.1022
H -1.0911 -2.8128 -3.2267
H 1.2526 -2.1730 -0.2762
C -1.1036 0.3768 0.0937
C 0.4197 -1.7412 0.2733
C 0.2438 -0.2631 -0.2405
H 0.5216 0.9329 -2.0184
O 3.9128 0.4939 1.3037
H -0.0568 -0.8339 2.0810
C 1.2914 1.1422 2.0600
H -1.5026 -2.3659 0.9993
H 1.9092 2.0260 1.9179
H -2.6238 2.4450 1.0853
H 3.8089 2.0004 -0.5908
N 2.9514 1.4787 -0.7134
H -3.2541 1.7570 -1.8487
C 1.8386 -1.2510 2.7818
C -2.7298 3.6271 -0.7824
H -4.4720 2.2503 -0.5763
C -2.3406 2.4351 0.0343
H -1.9015 -0.1298 -0.4489
C 1.8080 0.2472 3.2530
SMILES: NS(=O)(=O)[C@]12CCC[C@@H]1[C@H]1CCCCC[C@@]12CNC1CC1